Molecules relaxed and distorted, computed positions (Å). Atoms in the order of the SMILES, hydrogens last

# COS(=O)(=O)c1cccc(-c2ccccc2)c1

2.419 eV higher:
| atom | x (Å) | y (Å) | z (Å) |
| --- | --- | --- | --- |
| C1 | -2.564 | -2.832 | -1.152 |
| O2 | -2.379 | -2.265 | -2.443 |
| S3 | -2.180 | -0.715 | -2.667 |
| O4 | -2.072 | -0.511 | -4.028 |
| O5 | -3.157 | -0.061 | -1.923 |
| C6 | -0.473 | -0.400 | -1.952 |
| C7 | 0.577 | -0.816 | -2.706 |
| C8 | 1.795 | -0.583 | -2.063 |
| C9 | 1.916 | -0.058 | -0.829 |
| C10 | 0.764 | 0.309 | -0.134 |
| C11 | 0.990 | 0.987 | 1.252 |
| C12 | -0.008 | 1.949 | 1.664 |
| C13 | 0.188 | 2.629 | 2.816 |
| C14 | 1.115 | 2.184 | 3.774 |
| C15 | 1.990 | 1.138 | 3.452 |
| C16 | 1.800 | 0.514 | 2.092 |
| C17 | -0.480 | 0.094 | -0.749 |
| H18 | -1.681 | -2.683 | -0.532 |
| H19 | -2.740 | -3.903 | -1.305 |
| H20 | -3.384 | -2.326 | -0.829 |
| H21 | 0.494 | -1.275 | -3.616 |
| H22 | 2.768 | -0.909 | -2.619 |
| H23 | 2.867 | 0.163 | -0.331 |
| H24 | -0.700 | 2.316 | 0.866 |
| H25 | -0.521 | 3.427 | 3.084 |
| H26 | 1.158 | 2.692 | 4.727 |
| H27 | 2.669 | 0.881 | 4.144 |
| H28 | 2.511 | -0.340 | 1.933 |
| H29 | -1.382 | 0.426 | -0.124 |

Relaxed:
| atom | x (Å) | y (Å) | z (Å) |
| --- | --- | --- | --- |
| C1 | -2.564 | -2.805 | -1.209 |
| O2 | -2.291 | -2.294 | -2.526 |
| S3 | -2.119 | -0.729 | -2.656 |
| O4 | -2.036 | -0.493 | -4.051 |
| O5 | -3.100 | -0.087 | -1.846 |
| C6 | -0.541 | -0.456 | -1.930 |
| C7 | 0.597 | -0.834 | -2.636 |
| C8 | 1.836 | -0.635 | -2.048 |
| C9 | 1.929 | -0.060 | -0.783 |
| C10 | 0.787 | 0.327 | -0.078 |
| C11 | 0.891 | 0.964 | 1.253 |
| C12 | 0.029 | 2.005 | 1.606 |
| C13 | 0.130 | 2.613 | 2.852 |
| C14 | 1.091 | 2.188 | 3.762 |
| C15 | 1.951 | 1.150 | 3.420 |
| C16 | 1.852 | 0.542 | 2.174 |
| C17 | -0.462 | 0.115 | -0.668 |
| H18 | -1.710 | -2.633 | -0.555 |
| H19 | -2.723 | -3.868 | -1.344 |
| H20 | -3.453 | -2.330 | -0.805 |
| H21 | 0.503 | -1.257 | -3.627 |
| H22 | 2.736 | -0.909 | -2.580 |
| H23 | 2.904 | 0.120 | -0.349 |
| H24 | -0.705 | 2.356 | 0.895 |
| H25 | -0.537 | 3.425 | 3.107 |
| H26 | 1.171 | 2.663 | 4.730 |
| H27 | 2.695 | 0.808 | 4.125 |
| H28 | 2.510 | -0.278 | 1.923 |
| H29 | -1.371 | 0.391 | -0.155 |

# O=C1OC[C@@H]1Oc1ccccc1

8.850 eV higher:
| atom | x (Å) | y (Å) | z (Å) |
| --- | --- | --- | --- |
| O1 | -2.313 | 1.872 | 0.809 |
| C2 | -1.851 | 1.817 | -0.059 |
| O3 | -2.530 | 2.536 | -1.236 |
| C4 | -1.391 | 2.143 | -2.232 |
| C5 | -0.731 | 1.426 | -0.858 |
| O6 | -0.486 | 0.157 | -1.052 |
| C7 | 0.281 | -0.644 | -0.111 |
| C8 | 0.992 | -1.752 | -0.423 |
| C9 | 1.519 | -2.773 | 0.467 |
| C10 | 1.814 | -2.117 | 1.767 |
| C11 | 1.165 | -0.808 | 2.149 |
| C12 | 0.280 | -0.215 | 1.232 |
| H13 | -1.714 | 1.336 | -2.834 |
| H14 | -1.012 | 2.910 | -2.630 |
| H15 | 0.157 | 1.996 | -0.598 |
| H16 | 0.620 | -2.216 | -1.586 |
| H17 | 1.943 | -3.447 | 0.117 |
| H18 | 2.133 | -2.615 | 2.499 |
| H19 | 1.152 | -0.665 | 3.300 |
| H20 | -0.107 | 0.894 | 1.466 |

Relaxed:
| atom | x (Å) | y (Å) | z (Å) |
| --- | --- | --- | --- |
| O1 | -2.363 | 1.800 | 0.947 |
| C2 | -1.919 | 1.891 | -0.148 |
| O3 | -2.450 | 2.542 | -1.225 |
| C4 | -1.372 | 2.086 | -2.105 |
| C5 | -0.669 | 1.428 | -0.924 |
| O6 | -0.474 | 0.057 | -1.099 |
| C7 | 0.233 | -0.601 | -0.117 |
| C8 | 0.818 | -1.804 | -0.499 |
| C9 | 1.534 | -2.540 | 0.434 |
| C10 | 1.673 | -2.076 | 1.740 |
| C11 | 1.079 | -0.877 | 2.106 |
| C12 | 0.348 | -0.131 | 1.184 |
| H13 | -1.746 | 1.379 | -2.838 |
| H14 | -0.873 | 2.930 | -2.569 |
| H15 | 0.241 | 1.927 | -0.588 |
| H16 | 0.704 | -2.142 | -1.518 |
| H17 | 1.988 | -3.475 | 0.138 |
| H18 | 2.233 | -2.651 | 2.464 |
| H19 | 1.168 | -0.517 | 3.121 |
| H20 | -0.154 | 0.773 | 1.495 |

# O=P(O)(O)Oc1cccc(-c2cccs2)c1

1.091 eV higher:
| atom | x (Å) | y (Å) | z (Å) |
| --- | --- | --- | --- |
| O1 | 2.482 | -1.130 | 1.854 |
| P2 | 2.432 | -2.166 | 0.832 |
| O3 | 3.204 | -1.830 | -0.502 |
| O4 | 3.007 | -3.565 | 1.270 |
| O5 | 1.016 | -2.602 | 0.291 |
| C6 | 0.139 | -1.558 | -0.300 |
| C7 | -0.463 | -2.174 | -1.505 |
| C8 | -1.350 | -1.328 | -2.157 |
| C9 | -1.597 | -0.050 | -1.671 |
| C10 | -0.955 | 0.409 | -0.517 |
| C11 | -1.202 | 1.753 | 0.013 |
| C12 | -0.795 | 2.282 | 1.213 |
| C13 | -1.214 | 3.623 | 1.403 |
| C14 | -1.933 | 4.100 | 0.345 |
| S15 | -2.101 | 2.922 | -0.882 |
| C16 | -0.065 | -0.443 | 0.145 |
| H17 | 3.816 | -1.100 | -0.375 |
| H18 | 3.089 | -3.615 | 2.225 |
| H19 | -0.254 | -3.171 | -1.863 |
| H20 | -1.856 | -1.670 | -3.049 |
| H21 | -2.299 | 0.589 | -2.188 |
| H22 | -0.221 | 1.728 | 1.940 |
| H23 | -0.993 | 4.206 | 2.284 |
| H24 | -2.372 | 5.076 | 0.220 |
| H25 | 0.455 | -0.129 | 1.038 |

Relaxed:
| atom | x (Å) | y (Å) | z (Å) |
| --- | --- | --- | --- |
| O1 | 2.482 | -1.130 | 1.854 |
| P2 | 2.432 | -2.166 | 0.832 |
| O3 | 3.204 | -1.830 | -0.502 |
| O4 | 3.007 | -3.565 | 1.270 |
| O5 | 1.016 | -2.602 | 0.291 |
| C6 | 0.166 | -1.710 | -0.360 |
| C7 | -0.463 | -2.174 | -1.505 |
| C8 | -1.350 | -1.328 | -2.157 |
| C9 | -1.597 | -0.050 | -1.671 |
| C10 | -0.955 | 0.409 | -0.517 |
| C11 | -1.202 | 1.753 | 0.013 |
| C12 | -0.795 | 2.282 | 1.213 |
| C13 | -1.214 | 3.623 | 1.403 |
| C14 | -1.933 | 4.100 | 0.345 |
| S15 | -2.101 | 2.922 | -0.882 |
| C16 | -0.065 | -0.443 | 0.145 |
| H17 | 3.816 | -1.100 | -0.375 |
| H18 | 3.089 | -3.615 | 2.225 |
| H19 | -0.254 | -3.171 | -1.863 |
| H20 | -1.856 | -1.670 | -3.049 |
| H21 | -2.299 | 0.589 | -2.188 |
| H22 | -0.221 | 1.728 | 1.940 |
| H23 | -0.993 | 4.206 | 2.284 |
| H24 | -2.372 | 5.076 | 0.220 |
| H25 | 0.455 | -0.129 | 1.038 |

# O=C(O)COC(=O)OCC1CC1

11.119 eV higher:
| atom | x (Å) | y (Å) | z (Å) |
| --- | --- | --- | --- |
| O1 | 2.002 | -0.996 | -1.310 |
| C2 | 2.680 | -0.332 | -1.750 |
| O3 | 4.046 | -0.299 | -2.249 |
| C4 | 2.130 | 1.092 | -2.072 |
| O5 | 0.586 | 0.975 | -2.196 |
| C6 | 0.095 | 1.113 | -0.725 |
| O7 | 1.158 | 1.262 | 0.287 |
| O8 | -1.071 | 0.875 | -0.565 |
| C9 | -1.568 | 0.970 | 0.860 |
| C10 | -1.080 | -0.533 | 1.526 |
| C11 | -2.206 | -0.918 | 2.361 |
| C12 | -2.176 | -1.444 | 1.181 |
| H13 | 4.205 | -1.188 | -1.853 |
| H14 | 2.257 | 1.187 | -3.358 |
| H15 | 2.475 | 1.859 | -1.522 |
| H16 | -0.919 | 1.697 | 1.343 |
| H17 | -2.492 | 1.082 | 0.802 |
| H18 | -0.292 | -0.686 | 1.729 |
| H19 | -2.897 | -0.164 | 2.417 |
| H20 | -1.983 | -1.422 | 3.514 |
| H21 | -2.788 | -1.302 | 0.462 |
| H22 | -1.765 | -2.492 | 1.069 |

Relaxed:
| atom | x (Å) | y (Å) | z (Å) |
| --- | --- | --- | --- |
| O1 | 2.058 | -1.286 | -1.419 |
| C2 | 2.643 | -0.326 | -1.829 |
| O3 | 3.971 | -0.283 | -2.048 |
| C4 | 2.019 | 1.000 | -2.197 |
| O5 | 0.630 | 0.994 | -1.954 |
| C6 | 0.314 | 1.051 | -0.651 |
| O7 | 1.105 | 1.203 | 0.243 |
| O8 | -0.999 | 0.937 | -0.542 |
| C9 | -1.485 | 0.930 | 0.819 |
| C10 | -1.257 | -0.388 | 1.483 |
| C11 | -2.292 | -0.865 | 2.464 |
| C12 | -2.157 | -1.532 | 1.124 |
| H13 | 4.319 | -1.151 | -1.808 |
| H14 | 2.143 | 1.166 | -3.264 |
| H15 | 2.521 | 1.792 | -1.646 |
| H16 | -1.009 | 1.743 | 1.362 |
| H17 | -2.550 | 1.128 | 0.717 |
| H18 | -0.225 | -0.619 | 1.705 |
| H19 | -3.155 | -0.234 | 2.626 |
| H20 | -1.948 | -1.396 | 3.337 |
| H21 | -2.925 | -1.343 | 0.389 |
| H22 | -1.724 | -2.519 | 1.088 |

# CO/C=C\C=N\CC#N

6.706 eV higher:
| atom | x (Å) | y (Å) | z (Å) |
| --- | --- | --- | --- |
| C1 | 3.133 | -0.914 | 1.139 |
| O2 | 1.855 | -0.700 | 0.813 |
| C3 | 1.749 | 0.341 | -0.268 |
| C4 | 0.743 | 0.853 | -0.703 |
| C5 | -0.852 | 0.136 | -0.485 |
| N6 | -1.837 | 0.576 | -0.957 |
| C7 | -3.022 | -0.018 | -0.662 |
| C8 | -4.255 | 0.855 | 0.057 |
| N9 | -4.857 | 1.495 | 0.565 |
| H10 | 3.185 | -1.844 | 1.801 |
| H11 | 3.897 | -1.011 | 0.289 |
| H12 | 3.609 | -0.113 | 1.623 |
| H13 | 2.592 | 1.088 | -0.569 |
| H14 | 0.505 | 1.842 | -1.219 |
| H15 | -0.747 | -0.767 | 0.335 |
| H16 | -2.765 | -1.052 | 0.217 |
| H17 | -3.281 | -0.552 | -1.499 |

Relaxed:
| atom | x (Å) | y (Å) | z (Å) |
| --- | --- | --- | --- |
| C1 | 3.166 | -0.919 | 1.020 |
| O2 | 1.843 | -0.649 | 0.576 |
| C3 | 1.738 | 0.418 | -0.242 |
| C4 | 0.562 | 0.836 | -0.733 |
| C5 | -0.695 | 0.188 | -0.428 |
| N6 | -1.792 | 0.618 | -0.922 |
| C7 | -2.982 | -0.126 | -0.548 |
| C8 | -3.940 | 0.748 | 0.142 |
| N9 | -4.698 | 1.417 | 0.700 |
| H10 | 3.108 | -1.797 | 1.653 |
| H11 | 3.822 | -1.122 | 0.173 |
| H12 | 3.557 | -0.079 | 1.595 |
| H13 | 2.664 | 0.925 | -0.485 |
| H14 | 0.545 | 1.695 | -1.384 |
| H15 | -0.664 | -0.678 | 0.240 |
| H16 | -2.771 | -0.983 | 0.100 |
| H17 | -3.465 | -0.495 | -1.454 |

# NC/C=C\CCCO

Relaxed:
| atom | x (Å) | y (Å) | z (Å) |
| --- | --- | --- | --- |
| N1 | 0.459 | 0.485 | 2.101 |
| C2 | -0.753 | 1.159 | 1.597 |
| C3 | -1.599 | 0.196 | 0.816 |
| C4 | -1.443 | -0.089 | -0.480 |
| C5 | -0.406 | 0.475 | -1.402 |
| C6 | 0.550 | -0.603 | -1.922 |
| C7 | 1.351 | -1.275 | -0.818 |
| O8 | 2.142 | -0.356 | -0.092 |
| H9 | 0.960 | 1.098 | 2.734 |
| H10 | 0.194 | -0.330 | 2.641 |
| H11 | -0.426 | 1.983 | 0.964 |
| H12 | -1.352 | 1.588 | 2.404 |
| H13 | -2.378 | -0.317 | 1.367 |
| H14 | -2.110 | -0.825 | -0.918 |
| H15 | -0.905 | 0.942 | -2.253 |
| H16 | 0.178 | 1.247 | -0.905 |
| H17 | 1.244 | -0.146 | -2.630 |
| H18 | -0.013 | -1.368 | -2.464 |
| H19 | 0.674 | -1.812 | -0.145 |
| H20 | 2.024 | -2.010 | -1.259 |
| H21 | 1.614 | -0.042 | 0.662 |

3.363 eV higher:
| atom | x (Å) | y (Å) | z (Å) |
| --- | --- | --- | --- |
| N1 | 0.520 | 0.431 | 2.123 |
| C2 | -0.750 | 1.215 | 1.701 |
| C3 | -1.623 | 0.146 | 0.782 |
| C4 | -1.485 | 0.015 | -0.489 |
| C5 | -0.488 | 0.354 | -1.340 |
| C6 | 0.589 | -0.632 | -2.078 |
| C7 | 1.346 | -1.228 | -0.810 |
| O8 | 2.124 | -0.342 | -0.068 |
| H9 | 0.979 | 1.067 | 2.727 |
| H10 | 0.235 | -0.462 | 2.588 |
| H11 | -0.348 | 1.996 | 0.924 |
| H12 | -1.476 | 1.587 | 2.439 |
| H13 | -2.447 | -0.325 | 1.293 |
| H14 | -2.056 | -0.808 | -0.992 |
| H15 | -0.972 | 0.964 | -2.313 |
| H16 | 0.248 | 1.271 | -0.898 |
| H17 | 1.404 | -0.167 | -2.693 |
| H18 | 0.012 | -1.466 | -2.420 |
| H19 | 0.819 | -1.785 | -0.160 |
| H20 | 2.055 | -1.901 | -1.200 |
| H21 | 1.680 | -0.067 | 0.623 |